Reaction thermochemistry, computed (gas phase, 298.15 K, from a machine-learned potential, ±0.6 kcal/mol):

reaction	type	reaction enthalpy (kcal/mol)	ΔG (kcal/mol)
O=C(O)CC1OC1Br + CN → CNC(=O)CC1OC1Br + O	condensation of the acid with methylamine	-7.6	-7.1
O=C(O)CC1OC1Br + ClCl → O=C(O)C(Cl)C1OC1Br + Cl	chlorination of a saturated carbon	-23.7	-23.2
O=C(O)CC1OC1Br → CC1OC1Br + O=C=O	loss of carbon dioxide	-8.5	-19.3
O=C(O)CC1OC1Br + ClCl → O=C(O)CC1(Cl)OC1Br + Cl	chlorination of a saturated carbon	-29.4	-28.7
O=C(O)CC1OC1Cl + CO → COC(=O)CC1OC1Cl + O	esterification with methanol	-5.1	-3.8
O=C(O)CC1OC1Cl + CN → CNC(=O)CC1OC1Cl + O	condensation of the acid with methylamine	-7.6	-7.3
O=C(O)CC1OC1Cl + C → CC(=O)O + CC1OC1Cl	exchange of groups with methane	0.6	-2.0
O=C(O)CC1OC1Cl + ClCl → O=C(O)CC1(Cl)OC1Cl + Cl	chlorination of a saturated carbon	-29.4	-28.6
OB(O)C1OC1C1CO1 + O → OB(O)C(O)C(O)C1CO1	opening of the epoxide with water	-22.9	-11.9
OB(O)C1OC1C1CO1 + O → OCC(O)C1OC1B(O)O	opening of the epoxide with water	-23.9	-13.1
OB(O)C1OC1C1CO1 + ClCl → OB(O)C1OC1C1(Cl)CO1 + Cl	chlorination of a saturated carbon	-30.9	-30.0
OB(O)C1OC1C1CO1 + ClCl → OB(O)C1OC1(Cl)C1CO1 + Cl	chlorination of a saturated carbon	-31.7	-30.5
OC1OC1F + O → OC(O)C(O)F	opening of the epoxide with water	-29.2	-18.4
OC1OC1F + ClCl → OC1(Cl)OC1F + Cl	chlorination of a saturated carbon	-27.4	-27.0
OC1OC1F + ClCl → OC1OC1(F)Cl + Cl	chlorination of a saturated carbon	-28.8	-28.3
OC1OC1F → O=C1OC1F + [H][H]	loss of hydrogen from the alcohol	21.3	12.4
OC1OC1[SiH3] + ClCl → OC1OC1([SiH3])Cl + Cl	chlorination of a saturated carbon	-32.8	-32.0
OC1OC1[SiH3] → O=C1OC1[SiH3] + [H][H]	loss of hydrogen from the alcohol	15.1	6.3
OC1OC1[SiH3] + ClCl → OC1(Cl)OC1[SiH3] + Cl	chlorination of a saturated carbon	-30.6	-30.1
OCCC1OC1[SiH3] → C=CC1OC1[SiH3] + O	loss of water	9.1	-2.5
OCCC1OC1[SiH3] + C → CC1OC1[SiH3] + CCO	exchange of groups with methane	3.5	0.8
OCCC1OC1[SiH3] + O → OCCC(O)C(O)[SiH3]	opening of the epoxide with water	-21.0	-10.4
OCCC1OC1[SiH3] + C → CCC1OC1[SiH3] + CO	exchange of groups with methane	6.4	3.8
C#CCC(CC=C)=NO + BrBr → C#CCC(CC(Br)CBr)=NO	addition of bromine to the C=C bond	-28.2	-16.5
C#CCC(CC=C)=NO + ClCl → C#CC(Cl)C(CC=C)=NO + Cl	chlorination of a saturated carbon	-24.6	-23.9
C#CCC(CC=C)=NO + [H][H] → C#CCC(CCC)=NO	hydrogenation of the C=C bond	-30.5	-21.8
C#CCC(CC=C)=NO + C → C#CCC(C)=NO + C=CC	exchange of groups with methane	1.8	-0.2
C=CCC(=NO)B(O)O + BrBr → ON=C(CC(Br)CBr)B(O)O	addition of bromine to the C=C bond	-29.3	-17.3
C=CCC(=NO)B(O)O + O → CC(O)CC(=NO)B(O)O	addition of water to the C=C bond	-13.3	-1.5
C=CCC(=NO)B(O)O + Cl → ON=C(CCCCl)B(O)O	addition of hydrogen chloride to the C=C bond	-15.0	-3.8
C=CCC(=NO)B(O)O + ClCl → C=CC(Cl)C(=NO)B(O)O + Cl	chlorination of a saturated carbon	-26.7	-25.7
C=CCC(=NO)C(=C)C + ClCl → C=CCC(=NO)C(=C)CCl + Cl	chlorination of a saturated carbon	-26.7	-26.1
C=CCC(=NO)C(=C)C + Br → C=CCC(=NO)C(C)CBr	addition of hydrogen bromide to the C=C bond	-12.3	-1.7
C=CCC(=NO)C(=C)C + O → C=CCC(=NO)C(C)CO	addition of water to the C=C bond	-6.5	5.0
C=CCC(=NO)C(=C)C + [H][H] → C=C(C)C(CCC)=NO	hydrogenation of the C=C bond	-30.7	-22.1
C=CCC(=NO)C(C)=O + Cl → CC(=O)C(CCCCl)=NO	addition of hydrogen chloride to the C=C bond	-10.3	0.5
C=CCC(=NO)C(C)=O + Cl → CC(=O)C(CC(C)Cl)=NO	addition of hydrogen chloride to the C=C bond	-17.7	-6.6
C=CCC(=NO)C(C)=O + BrBr → CC(=O)C(CC(Br)CBr)=NO	addition of bromine to the C=C bond	-27.9	-16.0
C=CCC(=NO)C(C)=O + O → CC(=O)C(CCCO)=NO	addition of water to the C=C bond	-9.5	2.6
C=CCC(=NO)C1CC1 + Cl → ON=C(CCCCl)C1CC1	addition of hydrogen chloride to the C=C bond	-15.8	-4.5
C=CCC(=NO)C1CC1 + O → CC(O)CC(=NO)C1CC1	addition of water to the C=C bond	-13.9	-2.0
C=CCC(=NO)C1CC1 + [H][H] → C=CCC(NO)C1CC1	hydrogenation of the C=N bond	-13.1	-4.3
C=CCC(=NO)C1CC1 + Br → ON=C(CCCBr)C1CC1	addition of hydrogen bromide to the C=C bond	-18.0	-6.6
C=CCC(=NO)N(C)C + Cl → CN(C)C(CCCCl)=NO	addition of hydrogen chloride to the C=C bond	-11.3	-0.5
C=CCC(=NO)N(C)C + ClCl → C=CC(Cl)C(=NO)N(C)C + Cl	chlorination of a saturated carbon	-25.7	-24.9
C=CCC(=NO)N(C)C + C=CC=C → CN(C)C(CC1CC=CCC1)=NO	Diels-Alder reaction with 1,3-butadiene	-39.9	-25.1
C=CCC(=NO)N(C)C + O → CN(C)C(CCCO)=NO	addition of water to the C=C bond	-6.1	5.1